Geometry and vibrations of CCc1cc2cnccc2cc1C[C@@]1(S[C@@H]2N[C@@H]2F)C[C@@H](Cl)O1, C17H18ClFN2OS, calculated (gas phase, Å, at the energy minimum)

41
C17H18ClFN2OS
N 0.1786 -3.1925 1.6132
H 3.3721 -0.2633 1.3787
C 2.7448 -0.1751 -0.6896
H -0.4113 -3.7627 1.0119
C 1.1468 4.3908 0.4536
H 3.6154 0.3894 -1.0246
C -0.4895 -1.8799 1.8482
O -1.4820 -2.9541 -1.1965
H 0.6455 -1.7178 -0.4803
C -2.4630 -2.6312 -2.1590
C -1.4592 3.6250 0.2352
H 0.2000 -1.0529 1.9623
H 2.2918 -1.5822 0.9212
S -2.0036 -1.4919 1.0187
H -3.5289 -0.9739 -1.1788
H 0.1192 -2.9084 3.7486
H 2.9333 2.4144 -0.0585
C -2.5793 -1.1938 -1.6623
H 2.1788 4.7136 0.5456
C 3.1121 -0.9528 0.5757
C -0.4688 2.6456 -0.0081
N 0.2223 5.2942 0.6794
H -1.8128 5.6643 0.7573
H 0.1166 -1.1598 -2.0410
H -1.7968 1.0134 -0.4215
C -0.0530 -1.0361 -0.9667
C 0.8786 3.0431 0.1046
H -2.5079 3.3702 0.1617
C -0.7578 1.3046 -0.3514
H -2.3307 -0.4266 -2.3884
C -0.4886 -2.9601 2.8574
Cl -1.8497 -2.7822 -3.8316
C 0.2440 0.3882 -0.5706
H 3.9681 -1.6010 0.3928
C -1.0751 4.8973 0.5658
C 1.6125 0.7959 -0.4693
C -1.4433 -1.5785 -0.6951
H 2.5011 -0.8714 -1.4927
F -1.6465 -3.6235 3.0943
C 1.8995 2.0976 -0.1363
H -3.3334 -3.2761 -2.1037

Frequencies (harmonic, cm-1): 19, 24, 38, 48, 64, 79, 90, 100, 108, 131, 172, 202, 204, 214, 228, 256, 278, 285, 309, 341, 342, 367, 421, 424, 455, 466, 480, 489, 504, 522, 555, 572, 620, 653, 660, 679, 712, 757, 772, 776, 789, 798, 817, 845, 858, 888, 896, 897, 900, 920, 936, 952, 953, 980, 988, 997, 1006, 1042, 1055, 1079, 1090, 1094, 1108, 1122, 1127, 1132, 1170, 1178, 1219, 1231, 1236, 1247, 1261, 1263, 1289, 1294, 1297, 1298, 1313, 1315, 1341, 1353, 1360, 1374, 1386, 1417, 1418, 1425, 1448, 1475, 1484, 1498, 1505, 1509, 1520, 1533, 1613, 1631, 1682, 3027, 3036, 3050, 3087, 3088, 3095, 3117, 3119, 3133, 3144, 3149, 3159, 3162, 3178, 3190, 3196, 3196, 3491
Zero-point energy: 849 kJ/mol
Entropy at 298.15 K (vibrations below 60 cm^-1 counted as 60): 634.3 J/(mol K)
Rotational constants (GHz): 0.278, 0.145, 0.129